Electron affinities of radicals, computed (isolated molecules, 298.15 K, ±0.5 kcal/mol)

radical: anion; electron affinity (kcal/mol)
- [O]OCC=Cc1ccc([N+](=O)[O-])cc1: O=[N+]([O-])c1ccc(C=CCO[O-])cc1; 43.2
- [O]C=CCOO: [O-]C=CCOO; 58.4
- [O]CCC=CCOO: [O-]CCC=CCOO; 66.3
- [O]OCC=CCCO: [O-]OCC=CCCO; 47.4
- [O]OCC=CBr: [O-]OCC=CBr; 38.4